Calculated reaction thermochemistry (isolated molecules, 298.15 K, ±3 kJ/mol)

reaction	type	ΔH (kJ/mol)
C1OOC(C2CO2)O1 + ClCl → ClC1OC1C1OCOO1 + Cl	chlorination of a saturated carbon	-124
C1OOC(C2CO2)O1 + O → OCC(O)C1OCOO1	opening of the epoxide with water	-99
C1OOC(C2CO2)O1 + ClCl → ClC1OOC(C2CO2)O1 + Cl	chlorination of a saturated carbon	-134